Bonds broken and formed, calculated (gas phase, 298.15 K, bond dissociation enthalpies in kcal/mol, from a machine-learned potential, ±0.6 kcal/mol)

COC(=O)N1CCOC(Br)C1 + hydrogen peroxide (OO) → ON1CCOC(Br)C1 + COC(=O)O: ΔH -24.7 kcal/mol
  broken: N-C in COC(=O)N1CCOC(Br)C1 97.9, O-O in hydrogen peroxide (OO) 50.1
  formed: N-O in ON1CCOC(Br)C1 60.8, C-O in COC(=O)O 111.9

COC(=O)N1CCOC(C(C)(C)C)C1 + water (O) → tert-butanol (CC(C)(C)O) + COC(=O)N1CCOCC1: ΔH 10.9 kcal/mol
  broken: C-C in COC(=O)N1CCOC(C(C)(C)C)C1 85.6, O-H in water (O) 118.6
  formed: C-O in tert-butanol (CC(C)(C)O) 96.1, C-H in COC(=O)N1CCOCC1 97.2

COC(=O)N1CCOC(C(C)=O)C1 + water (O) → COC(=O)N1CCOC(O)C1 + acetaldehyde (CC=O): ΔH 10.7 kcal/mol
  broken: C-C in COC(=O)N1CCOC(C(C)=O)C1 80.9, O-H in water (O) 118.6
  formed: C-O in COC(=O)N1CCOC(O)C1 99.7, C-H in acetaldehyde (CC=O) 89.1

COC(=O)N1CCOC(C(C)C)C1 + chloromethane (CCl) → isobutane (CC(C)C) + COC(=O)N1CCOC(Cl)C1: ΔH -1.5 kcal/mol
  broken: C-C in COC(=O)N1CCOC(C(C)C)C1 87.5, C-Cl in chloromethane (CCl) 83.6
  formed: C-C in isobutane (CC(C)C) 88.2, C-Cl in COC(=O)N1CCOC(Cl)C1 84.4

COC(=O)N1CCOC(C2CC2)C1 + hydrogen peroxide (OO) → COC(=O)O + ON1CCOC(C2CC2)C1: ΔH -27.8 kcal/mol
  broken: C-N in COC(=O)N1CCOC(C2CC2)C1 96.7, O-O in hydrogen peroxide (OO) 50.1
  formed: C-O in COC(=O)O 111.9, N-O in ON1CCOC(C2CC2)C1 62.7

COC(=O)N1CCOC(N(C)C)C1 + hydrogen ([H][H]) → CN(C)C1CN(C=O)CCO1 + methanol (CO): ΔH 3.0 kcal/mol
  broken: C-O in COC(=O)N1CCOC(N(C)C)C1 98.1, H-H in hydrogen ([H][H]) 104.1
  formed: C-H in CN(C)C1CN(C=O)CCO1 94.5, O-H in methanol (CO) 104.7

COC(=O)N1CCOC(NC(C)=O)C1 + hydrogen ([H][H]) → methane (C) + COC(=O)N1CCOC(NC=O)C1: ΔH -6.2 kcal/mol
  broken: C-C in COC(=O)N1CCOC(NC(C)=O)C1 89.1, H-H in hydrogen ([H][H]) 104.1
  formed: C-H in methane (C) 104.7, C-H in COC(=O)N1CCOC(NC=O)C1 94.7

COC(=O)N1CCOC(SC)C1 + hydrogen chloride (Cl) → COC(=O)N1CC(SC)OCC1Cl + hydrogen ([H][H]): ΔH 13.7 kcal/mol
  broken: C-H in COC(=O)N1CCOC(SC)C1 94.6, Cl-H in hydrogen chloride (Cl) 103.0
  formed: C-Cl in COC(=O)N1CC(SC)OCC1Cl 79.8, H-H in hydrogen ([H][H]) 104.1